Effects of one substituent (computed, isolated molecules, 298.15 K, ±1.9 kJ/mol)

Bond dissociation enthalpy

substituent: molecule | product | bond dissociation enthalpy (kJ/mol)
vinyl: C=Cc1cccc(C=O)c1 | C=Cc1[c]c(C=O)ccc1 + [H] | 472.5
H: O=Cc1ccccc1 (benzaldehyde) | O=Cc1[c]cccc1 + [H] | 474.3
aminomethyl: NCc1cccc(C=O)c1 | NCc1[c]c(C=O)ccc1 + [H] | 474.3
hydroxymethyl: O=Cc1cccc(CO)c1 | O=Cc1[c]c(CO)ccc1 + [H] | 475.0
methoxymethyl: COCc1cccc(C=O)c1 | COCc1[c]c(C=O)ccc1 + [H] | 475.2
cyano: N#Cc1cccc(C=O)c1 | N#Cc1[c]c(C=O)ccc1 + [H] | 482.1
fluoro: O=Cc1cccc(F)c1 | O=Cc1[c]c(F)ccc1 + [H] | 486.3
nitro: O=Cc1cccc([N+](=O)[O-])c1 | O=Cc1[c]c([N+](=O)[O-])ccc1 + [H] | 486.7

mercapto: NC(=O)CC(=O)C(O)S | [CH2]C(N)=O + O=[C]C(O)S | 349.8
H: NC(=O)CC(=O)CO | [CH2]C(N)=O + O=[C]CO | 350.3
formyl: NC(=O)CC(=O)C(O)C=O | [CH2]C(N)=O + O=[C]C(O)C=O | 351.2
hydroxymethyl: NC(=O)CC(=O)C(O)CO | [CH2]C(N)=O + O=[C]C(O)CO | 353.1
methoxy: COC(O)C(=O)CC(N)=O | COC(O)[C]=O + [CH2]C(N)=O | 354.9
4-pyridyl: NC(=O)CC(=O)C(O)c1ccncc1 | [CH2]C(N)=O + O=[C]C(O)c1ccncc1 | 354.9

Hydrolysis of the C(=O)-O bond with O

substituent: molecule | product | reaction enthalpy (kJ/mol)
dimethylamino: CC(=O)OC(C#N)CN(C)C | CC(=O)O + CN(C)CC(O)C#N | 2.5
vinyl: C=CCC(C#N)OC(C)=O | C=CCC(O)C#N + CC(=O)O | 4.5
difluoromethyl: CC(=O)OC(C#N)CC(F)F | CC(=O)O + N#CC(O)CC(F)F | 5.6
chloromethyl: CC(=O)OC(C#N)CCCl | CC(=O)O + N#CC(O)CCCl | 6.8
silyl: CC(=O)OC(C#N)C[SiH3] | CC(=O)O + N#CC(O)C[SiH3] | 8.4
H: CC(=O)OC(C)C#N | CC(=O)O + CC(O)C#N | 8.7
tert-butyl: CC(=O)OC(C#N)CC(C)(C)C | CC(=O)O + CC(C)(C)CC(O)C#N | 11.4